## Calculated bonds broken and formed (isolated molecules, 298.15 K, bond dissociation enthalpies in kJ/mol, machine-learned potential, ±2 kJ/mol)

ON1CCC(F)CC1 + CCl -> CON1CCC(F)CC1 + Cl
Broken: O-H in ON1CCC(F)CC1 311, C-Cl in CCl 350
Formed: O-C in CON1CCC(F)CC1 227, H-Cl in Cl 431
ΔH = 661 - 658 = 3 kJ/mol